# Calculated geometry (isolated molecules, Å, at the energy minimum)

38
C13H19ClNO3P
Cl 0.5499 2.8995 2.8294
C 1.0014 -1.4008 1.4054
H -2.9470 -0.0837 -1.5689
C 1.9626 2.0379 2.0834
H -1.6260 -3.0324 -0.0515
H 0.9247 -4.0937 1.3296
O 1.8554 0.6729 2.1788
H 1.3536 -2.8655 -0.8426
H -3.0119 3.6704 0.0204
C 0.7562 0.5484 0.0049
H -0.4493 1.7629 -2.6716
H -1.3074 3.7762 0.4740
H -0.1696 0.3473 1.9085
H -1.0646 -1.7986 1.9351
H 1.9323 1.0456 -3.0531
C -0.3137 1.1217 -0.6711
H 0.1233 -3.7454 -1.7462
C -0.2200 -2.2260 1.4147
H -4.0362 1.2601 -1.2148
C 1.8401 0.4379 -0.9126
H 1.9949 2.3898 1.0550
O 2.1215 -1.8549 1.2528
H -1.7623 3.6315 -1.2383
C -0.0912 -3.7254 1.3449
H -2.7204 1.4842 -2.3700
N 0.1142 1.3584 -1.9480
P -1.9527 1.4947 -0.0088
C 0.2957 -2.8874 -1.0968
O 3.0815 -0.0446 -0.6686
H 2.8343 2.3384 2.6501
C 1.4173 0.9506 -2.1151
C -2.0086 3.3196 -0.2225
C -3.0023 0.9957 -1.4356
H -0.7986 -4.3035 1.9188
C -0.5604 -2.9997 0.1343
H 0.0629 -1.9801 -1.6554
C 0.7814 0.1062 1.4303
H 3.0392 -0.6080 0.1208

Structure: C[C@H]1C[C@H]1C(=O)[C@@H](OCCl)c1c(O)c[nH]c1P(C)C

38
C13H19ClNO3P
C -1.1607 -2.2326 -1.9993
H -3.2115 -0.6874 -0.1363
C 2.4184 0.1219 -3.4152
H -2.9589 3.5499 -1.3103
C -2.1231 3.1123 -0.7797
O -3.0818 -1.3328 -0.8490
H 3.4095 0.5589 -3.5345
N 0.1211 -1.7962 -2.2360
H 1.4775 -1.7650 2.5390
Cl -2.2465 3.6915 0.9329
C -1.4648 0.6457 1.1326
C -0.2586 -0.5843 3.0077
H 2.9774 -1.8356 -1.3210
C 1.1041 -1.1241 3.3376
C 3.0018 -0.8511 -0.8524
H 2.4695 -0.9270 -3.7118
H -0.2266 1.6777 -0.3131
C -0.3563 0.6340 2.1013
H 2.7130 -0.9519 0.1932
H -1.7714 0.8273 3.7771
O -2.5832 0.2476 1.4055
O -2.2134 1.7483 -0.8985
H -1.0374 -1.3129 2.8239
H 1.0743 -1.7106 4.2557
H 0.8076 -2.3099 -2.7546
H 1.7315 0.6447 -4.0781
H -1.5249 -3.1718 -2.3727
C -0.7185 0.7066 3.5716
H -0.0364 1.2588 4.2010
P 1.8773 0.3523 -1.6737
H 0.5733 1.0857 1.7839
C -1.1229 1.0514 -0.3022
C -0.8640 -0.2061 -1.0567
H 1.8156 -0.3109 3.4831
C -1.7952 -1.2645 -1.2586
C 0.3294 -0.5687 -1.6699
H 4.0218 -0.4684 -0.8900
H -1.1669 3.4969 -1.1323

Structure: C[C@H]1C[C@@H]1C(=O)[C@H](OCCl)c1c(O)c[nH]c1P(C)C

42
C18H20N2O2
H 3.0200 1.0021 5.4342
N -1.6257 2.3480 1.4216
C 0.0131 -0.2304 -0.6564
C 1.6879 -0.3593 0.8351
C -2.2160 -2.0002 -6.6150
H -2.8430 -0.6390 -3.5765
O -2.5555 1.0793 -0.1954
C 2.0359 0.8330 5.0173
C 2.0251 0.6667 3.5227
N 1.2331 -0.7822 -0.3811
H -0.7741 2.7294 1.8083
C -1.5860 1.3477 0.5024
C 0.9248 1.5327 5.7541
C 1.8221 -0.5284 4.4161
H 0.9431 1.2615 6.8094
C -2.9122 -1.3837 -5.5771
H 0.7933 -1.5576 -2.9029
H 1.7004 -1.4471 -0.9681
H -3.9513 -1.1166 -5.7083
H 2.6118 -0.7290 1.2420
H -0.3326 -2.8266 -7.2300
H 1.0221 2.6150 5.6758
C -2.2836 -1.1117 -4.3716
H -0.0498 1.0585 3.2477
C -0.2529 -2.0723 -5.2250
H -0.0540 1.2566 5.3658
H 1.7036 2.7734 1.9060
C -0.3163 0.5858 0.4214
C 0.7610 0.5031 1.3691
H -2.4551 2.9143 1.4057
C -0.8828 -2.3453 -6.4338
O 0.9930 2.6151 2.5337
H 0.8188 -0.9304 4.4623
C -0.2224 -1.1726 -2.9310
H 0.7869 -2.3417 -5.0885
H 2.6086 -1.2648 4.4810
C -0.9374 -1.4486 -4.1773
H -1.7061 -0.0696 -1.8955
C 0.8827 1.1853 2.6986
C -0.7108 -0.4873 -1.8818
H -2.7107 -2.2103 -7.5525
H 2.9911 0.7473 3.0375

Structure: C[C@H]1C[C@H]1[C@@H](O)c1c[nH]c(/C=C/c2ccccc2)c1C(N)=O

42
C18H20N2O2
H 3.8189 -1.3649 1.0588
H -2.1899 5.2410 0.1052
C -0.8138 2.2074 -1.8359
O 0.7057 0.5049 -3.7217
C 0.3788 -0.0390 -1.4335
H 0.7602 -2.3857 -2.4648
C 0.6892 -0.3530 -2.8496
C -4.0408 2.0842 1.3283
C 1.4529 -2.0765 -0.1471
H -0.8070 1.7851 0.8893
O 0.6719 -3.1561 -0.7034
C 3.2015 -1.9013 1.7671
H 1.0630 -2.4304 1.9704
H -4.5731 1.2019 1.6551
C 0.7142 -0.7760 -0.2487
C -3.2488 2.0275 0.1882
H -3.5911 5.3424 2.1341
H 2.3310 -2.0341 -0.7906
C 1.8771 -2.4030 1.2553
C -0.2937 1.1122 -1.0330
C 3.7314 -4.0698 0.4018
C -1.7366 3.1217 -1.4853
H -1.9164 3.9266 -2.1886
H -4.7822 3.3202 2.9225
C -3.4938 4.4110 1.5943
C -2.7046 4.3542 0.4510
H 3.1607 -4.9201 0.0307
N 0.9855 -1.6511 -3.1201
H 4.6972 -4.4311 0.7541
C -2.5572 3.1589 -0.2597
C 0.2466 -0.0404 0.8158
H -3.1658 1.1053 -0.3713
H 2.8638 -3.9719 2.4048
H -0.3581 2.2766 -2.8125
C -4.1624 3.2752 2.0384
N -0.3567 1.0816 0.3318
H 0.3308 -0.2126 1.8737
H 1.1187 -1.8746 -4.0899
H 3.9209 -3.4037 -0.4380
C 2.9994 -3.3697 1.5159
H -0.1888 -3.1311 -0.2760
H 3.2612 -1.5419 2.7831

Structure: C[C@H]1C[C@H]1[C@@H](O)c1c[nH]c(/C=C\c2ccccc2)c1C(N)=O

22
C7H11N3S
H 2.5035 -0.4595 1.3252
H 1.6137 -1.9977 1.4252
H -2.4920 1.7548 -0.1424
C 0.0796 0.3536 0.8203
H 1.7310 1.8153 0.8808
H -1.9455 -2.5677 -3.2261
C 0.7182 1.6519 1.2162
C -1.1877 -2.2891 -2.5123
C 1.9720 -1.2140 0.7523
C -0.3657 1.6371 0.1758
C 0.2197 -1.3275 -0.8704
N -0.1212 -2.9910 -2.3069
N 0.6940 -2.4478 -1.3460
H -0.6099 -0.0956 1.5322
C -1.7251 2.1926 0.4966
H -1.7459 3.2735 0.3625
H -0.0216 1.7695 -0.8412
H 2.6376 -1.6666 0.0248
N 0.8713 -0.5606 0.0564
H 0.4781 2.0488 2.1916
S -1.3140 -0.8602 -1.5474
H -1.9899 1.9804 1.5327

Structure: C[C@H]1C[C@@H]1N(C)c1nncs1